Bonds broken and formed, computed (isolated molecules, 298.15 K, bond dissociation enthalpies in kJ/mol, from a machine-learned potential, ±2 kJ/mol)

Cc1cccc(CO)n1 + Cl → CCl + OCc1ccccn1; broken C-C in Cc1cccc(CO)n1 424, Cl-H in Cl 431; formed C-Cl in CCl 350, C-H in OCc1ccccn1 454; ΔH 855 - 804 = 51 kJ/mol